## Heats of reaction, computed (isolated molecules, 298.15 K, ±3 kJ/mol)

| reaction | type | reaction enthalpy (kJ/mol) | ΔG (kJ/mol) |
| --- | --- | --- | --- |
| C#CC1CCCCCC1 + chlorine, ClCl -> C#CC1CCCC(Cl)CC1 + hydrogen chloride, Cl | chlorination of a saturated carbon | -135 | -131 |
| C#CC1CCCCCC1 + chlorine, ClCl -> C#CC1CCCCC(Cl)C1 + hydrogen chloride, Cl | chlorination of a saturated carbon | -132 | -129 |
| C#CC1CCCCCC1 + methane, C -> acetylene, C#C + CC1CCCCCC1 | exchange of groups with methane | 29 | 31 |
| C#CC1CCCCCC1 + hydrogen, [H][H] -> C=CC1CCCCCC1 | hydrogenation of the C#C bond to C=C | -167 | -130 |
| C#CC1CCCCS1 + methane, C -> acetylene, C#C + CC1CCCCS1 | exchange of groups with methane | 20 | 20 |
| C#CC1CCCCS1 + hydrogen peroxide, OO -> C#CC1CCCCS1=O + water, O | oxidation of the sulfur atom with hydrogen peroxide | -225 | -218 |
| C#CC1CCCCS1 + chlorine, ClCl -> C#CC1(Cl)CCCCS1 + hydrogen chloride, Cl | chlorination of a saturated carbon | -114 | -111 |
| C#CC1CCCCS1 + chlorine, ClCl -> C#CC1CCCC(Cl)S1 + hydrogen chloride, Cl | chlorination of a saturated carbon | -122 | -120 |
| C#CC1CCCN1 + methane, C -> acetylene, C#C + CC1CCCN1 | exchange of groups with methane | 22 | 23 |
| C#CC1CCCN1 + chlorine, ClCl -> C#CC1CCC(Cl)N1 + hydrogen chloride, Cl | chlorination of a saturated carbon | -150 | -147 |
| C#CC1CCCN1 + chlorine, ClCl -> C#CC1CC(Cl)CN1 + hydrogen chloride, Cl | chlorination of a saturated carbon | -127 | -123 |
| C#CC1CCCN1 + hydrogen, [H][H] -> C=CC1CCCN1 | hydrogenation of the C#C bond to C=C | -174 | -137 |
| C#CC1CCCN1C#N + water, O -> C#CC1CCCN1C(N)=O | addition of water to the C≡N bond | -139 | -89 |
| C#CC1CCCN1C#N + hydrogen, [H][H] -> C=CC1CCCN1C#N | hydrogenation of the C#C bond to C=C | -183 | -146 |
| C#CC1CCCN1C#N + chlorine, ClCl -> C#CC1(Cl)CCCN1C#N + hydrogen chloride, Cl | chlorination of a saturated carbon | -126 | -124 |
| C#CC1CCCN1C#N + chlorine, ClCl -> C#CC1CC(Cl)CN1C#N + hydrogen chloride, Cl | chlorination of a saturated carbon | -122 | -119 |
| C#CC1CCCNC1 + hydrogen, [H][H] -> C=CC1CCCNC1 | hydrogenation of the C#C bond to C=C | -167 | -130 |
| C#CC1CCCNC1 + methane, C -> acetylene, C#C + CC1CCCNC1 | exchange of groups with methane | 31 | 31 |
| C#CC1CCCNC1 + chlorine, ClCl -> C#CC1CNCC(Cl)C1 + hydrogen chloride, Cl | chlorination of a saturated carbon | -131 | -129 |
| C#CC1CCCNC1 + chlorine, ClCl -> C#CC1(Cl)CCCNC1 + hydrogen chloride, Cl | chlorination of a saturated carbon | -125 | -122 |
| C#CC1CCCOCC1 + hydrogen, [H][H] -> C=CC1CCCOCC1 | hydrogenation of the C#C bond to C=C | -168 | -132 |
| C#CC1CCCOCC1 + chlorine, ClCl -> C#CC1CCOC(Cl)CC1 + hydrogen chloride, Cl | chlorination of a saturated carbon | -149 | -146 |
| C#CC1CCCOCC1 + methane, C -> acetylene, C#C + CC1CCCOCC1 | exchange of groups with methane | 30 | 31 |
| C#CC1CCCOCC1 + chlorine, ClCl -> C#CC1(Cl)CCCOCC1 + hydrogen chloride, Cl | chlorination of a saturated carbon | -124 | -121 |
| C#CC1CCCSC1 + chlorine, ClCl -> C#CC1(Cl)CCCSC1 + hydrogen chloride, Cl | chlorination of a saturated carbon | -120 | -116 |
| C#CC1CCCSC1 + chlorine, ClCl -> C#CC1CSCC(Cl)C1 + hydrogen chloride, Cl | chlorination of a saturated carbon | -124 | -122 |
| C#CC1CCCSC1 + hydrogen, [H][H] -> C=CC1CCCSC1 | hydrogenation of the C#C bond to C=C | -168 | -132 |
| C#CC1CCCSC1 + methane, C -> acetylene, C#C + CC1CCCSC1 | exchange of groups with methane | 27 | 27 |
| C#CC1CCOC1CO -> C#CC1CCOC1C=O + hydrogen, [H][H] | loss of hydrogen from the alcohol | 90 | 52 |
| C#CC1CCOC1CO + chlorine, ClCl -> C#CC1C(Cl)COC1CO + hydrogen chloride, Cl | chlorination of a saturated carbon | -115 | -113 |
| C#CC1CCOC1CO + hydrogen, [H][H] -> C=CC1CCOC1CO | hydrogenation of the C#C bond to C=C | -164 | -126 |
| C#CC1CCOC1CO + methane, C -> acetylene, C#C + CC1CCOC1CO | exchange of groups with methane | 27 | 27 |